# Calculated deprotonation enthalpies (gas phase, 298.15 K, ±0.5 kcal/mol)

## CC(=O)C1C=CC2=CC=CC21

ion formed,atom,deprotonation enthalpy (kcal/mol)
CC(=O)[C-]1C=CC2=CC=CC21,C,347.5
[CH2-]C(=O)C1C=CC2=CC=CC21,C,360.6

## COC(=O)C1C=CC2=CC=CC21

ion formed,atom,deprotonation enthalpy (kcal/mol)
COC(=O)[C-]1C=CC2=CC=CC21,C,350.6